# Calculated conformers of COC[C@@H](O)/C=C\[N+](=O)[O-] (gas phase, atoms numbered as in the SMILES, hydrogens last, from a machine-learned potential, ±0.4 kJ/mol)

conformer	shape	relative energy (kJ/mol)
1	C1-O2-C3-C4 -177°; O2-C3-C4-O5 57°; C3-C4-O5-H17 -47°; C3-C4-C6-C7 84°; C6-C7-N8-O9 -11°; hydrogen bond O5-H···O2 2.20 Å	0.00
2	C1-O2-C3-C4 176°; O2-C3-C4-O5 -56°; C3-C4-O5-H17 40°; C3-C4-C6-C7 87°; C6-C7-N8-O9 -12°; hydrogen bond O5-H···O2 2.19 Å	1.28
3	C1-O2-C3-C4 83°; O2-C3-C4-O5 54°; C3-C4-O5-H17 -40°; C3-C4-C6-C7 84°; C6-C7-N8-O9 168°; hydrogen bond O5-H···O2 2.21 Å	1.38
4	C1-O2-C3-C4 -180°; O2-C3-C4-O5 -178°; C3-C4-O5-H17 -169°; C3-C4-C6-C7 169°; C6-C7-N8-O9 16°; hydrogen bond O5-H···O9 2.06 Å	4.53